Spider cut from silver, Ag52, calculated

Root-mean-square spreads of the atoms along three axes (Å): as cut 5.5 × 4.5 × 2.1, relaxed 3.0 × 2.8 × 2.3

Energy released: 36.1 eV, error not measured

As cut (Å):
Ag -10.16 4.06 -2.02
Ag -8.12 -4.04 -0.00
Ag -8.13 -2.02 2.01
Ag -8.12 2.04 2.02
Ag -8.14 4.02 -0.03
Ag -6.12 -2.04 0.00
Ag -6.12 2.10 0.02
Ag -6.07 4.07 2.03
Ag -6.12 10.13 -4.07
Ag -4.07 -8.12 -0.03
Ag -4.07 -4.05 -0.03
Ag -4.07 -0.00 -0.00
Ag -4.10 2.06 2.01
Ag -4.03 8.10 0.02
Ag -4.07 10.14 -6.10
Ag -4.07 10.17 -2.03
Ag -2.00 -6.09 -0.01
Ag -2.02 -2.02 0.02
Ag -2.05 0.01 -2.03
Ag -2.06 -0.00 2.01
Ag -1.99 2.02 0.01
Ag -2.04 6.06 0.02
Ag -0.00 -4.03 0.02
Ag -0.03 -2.04 -2.02
Ag -0.01 -2.03 2.02
Ag -0.02 0.03 -4.06
Ag 0.01 -0.01 0.01
Ag 0.02 2.02 -2.02
Ag -0.01 2.05 2.05
Ag 0.03 4.06 0.00
Ag 2.02 -8.09 -2.03
Ag 2.02 -6.07 -0.02
Ag 2.03 -2.02 0.01
Ag 2.02 -0.00 -2.02
Ag 2.05 0.05 2.06
Ag 2.02 2.04 -0.01
Ag 2.05 6.09 -0.02
Ag 2.05 8.10 2.04
Ag 4.06 -10.16 -6.08
Ag 4.05 -8.10 -4.08
Ag 4.08 0.04 0.03
Ag 4.07 2.02 2.05
Ag 4.03 8.12 -0.03
Ag 4.07 10.15 -2.04
Ag 6.13 -2.04 0.01
Ag 6.06 2.07 -0.02
Ag 6.08 4.03 2.03
Ag 8.09 -4.05 -4.03
Ag 8.15 -4.04 0.03
Ag 8.12 -2.00 -2.04
Ag 8.12 4.07 -0.00
Ag 10.18 -4.08 -6.10

Relaxed (Å):
Ag -5.04 -0.01 -1.68
Ag -3.66 -2.48 -1.76
Ag -5.52 -1.91 0.28
Ag -5.52 0.87 1.00
Ag -5.74 2.62 -1.33
Ag -3.27 -0.77 1.26
Ag -3.34 1.82 -0.35
Ag -4.64 3.70 1.09
Ag -3.44 2.12 -3.16
Ag -3.31 -3.61 0.77
Ag -1.34 -2.00 -0.25
Ag -2.30 -0.10 -1.89
Ag -3.03 1.79 2.38
Ag -3.56 4.42 -1.41
Ag -1.71 4.46 -3.38
Ag -1.85 2.64 -5.44
Ag -0.55 -4.07 1.29
Ag -0.96 -2.16 -3.03
Ag -0.90 0.50 -4.08
Ag -1.13 -0.15 3.14
Ag -0.92 2.31 -1.79
Ag -1.77 3.89 0.65
Ag 0.90 -3.52 -1.03
Ag 0.55 -1.55 -5.28
Ag 0.72 -1.46 1.39
Ag 0.44 1.21 -6.32
Ag -0.97 0.69 0.58
Ag 0.57 3.04 -4.11
Ag -0.46 2.73 2.86
Ag 0.40 4.72 -1.52
Ag -1.64 -4.45 -1.50
Ag 2.24 -3.75 1.50
Ag 0.63 -0.19 -1.56
Ag 1.91 0.59 -4.06
Ag 1.50 0.81 2.94
Ag 0.77 2.75 0.41
Ag 0.52 5.26 1.43
Ag 3.07 6.08 2.15
Ag 0.51 -4.24 -3.69
Ag 2.10 -2.04 -3.05
Ag 2.43 0.62 0.38
Ag 2.31 3.47 2.67
Ag 2.84 4.50 -0.09
Ag 2.14 2.44 -1.95
Ag 3.33 -1.25 2.35
Ag 4.21 1.45 2.35
Ag 4.90 4.05 1.73
Ag 3.08 -2.02 -0.46
Ag 4.97 -3.10 1.16
Ag 5.15 -0.36 0.37
Ag 4.52 2.27 -0.36
Ag 3.71 0.12 -2.06

Stick-man cut from potassium bromide, K13Br13

Root-mean-square spreads of the atoms along three axes (Å): as cut 7.8 × 3.4 × 0.6, relaxed 4.3 × 2.9 × 1.6

Energy released: 11.1 eV, ±2%

As cut (Å):
Br (-6.41, -0.00, 9.62); K (-3.23, 0.01, -9.58); Br (-3.20, 0.00, -6.40); K (-3.19, -0.03, -3.21); Br (-3.20, -0.02, 6.43); K (-3.19, -0.02, 9.58); K (-0.01, -0.03, -6.41); Br (-0.01, 0.04, -3.20); K (-0.01, -0.05, -0.01); Br (-0.00, -0.01, 3.19); K (-0.01, 0.04, 6.37); Br (-0.01, -0.02, 9.57); K (-0.00, -0.01, 12.82); Br (0.01, 3.21, 12.77); K (3.18, -0.01, -9.60); Br (3.24, 0.01, -6.39); K (3.19, -0.02, -3.19); Br (3.20, 0.01, 0.03); K (3.21, -0.02, 3.23); Br (3.22, 0.00, 6.41); K (3.20, 0.02, 9.63); Br (3.19, -0.00, 12.81); Br (6.39, -0.01, -9.60); K (6.44, 0.00, -6.37); Br (6.37, -0.01, 9.58); K (6.38, 0.01, 12.84)

Relaxed (Å):
Br (-3.87, -0.06, 0.35); K (-3.75, 2.97, 1.00); Br (-1.68, 3.67, -1.18); K (0.56, 3.15, 0.98); Br (-1.62, 2.66, 3.25); K (-1.55, -0.40, 2.42); K (-1.77, 0.61, -1.93); Br (0.63, 0.02, 0.18); K (3.06, -0.47, 2.32); Br (2.87, 2.68, 3.08); K (0.66, 2.17, 5.44); Br (0.63, -1.10, 4.69); K (-1.05, -1.37, 7.38); Br (-1.17, 1.62, 8.03); K (1.03, -3.22, -5.57); Br (-0.08, -0.79, -4.23); K (2.39, -0.96, -2.23); Br (4.82, -1.20, -0.28); K (5.19, 2.00, 5.01); Br (5.31, -1.03, 4.50); K (3.17, -1.39, 6.73); Br (1.34, -1.96, 9.24); Br (3.45, -3.66, -3.80); K (5.60, -3.73, -1.64); Br (3.27, 1.77, 7.44); K (1.32, 1.11, 9.76)